## Computed tautomeric equilibria (isolated molecules, 298.15 K, ±3 kJ/mol)

| tautomer A | tautomer B | ΔH (A to B) (kJ/mol) | ΔG (A to B) (kJ/mol) |
| --- | --- | --- | --- |
| O=C(C=C(O)Cc1ccccc1)Cc1cccs1 | O=C(CC(O)=Cc1ccccc1)Cc1cccs1 | 42.6 | 41.1 |
| O=C(C=C(O)Cc1ccccc1)Cc1cccs1 | O=C(CC(=O)Cc1cccs1)Cc1ccccc1 | 7.6 | 5.5 |
| O=C(C=C(O)Cc1ccccc1)Cc1cccs1 | OC(=Cc1ccccc1)CC(O)=Cc1cccs1 | 69.0 | 68.7 |
| O=C(C=C(O)Cc1ccccc1)Cc1cccs1 | OC(=Cc1cccs1)C=C(O)Cc1ccccc1 | 52.1 | 50.8 |
| O=C(C=C(O)F)CC(F)F | O=C(F)CC(O)=CC(F)F | 14.7 | 10.8 |
| O=C(C=C(O)F)CC(F)F | OC(F)=CC(O)=CC(F)F | 75.6 | 75.1 |
| O=C(C=C(O)F)CC(F)F | O=C(F)C=C(O)CC(F)F | -34.7 | -35.5 |
| O=C(C=C(O)F)CC(F)F | O=C(F)CC(=O)CC(F)F | -21.0 | -24.8 |
| O=C(C=C(O)F)Cc1ccc(C(F)(F)F)cc1 | O=C(F)CC(=O)Cc1ccc(C(F)(F)F)cc1 | -26.2 | -31.3 |
| O=C(C=C(O)F)Cc1ccc(C(F)(F)F)cc1 | OC(F)=CC(O)=Cc1ccc(C(F)(F)F)cc1 | 64.6 | 63.1 |
| O=C(C=C(O)F)Cc1ccc(C(F)(F)F)cc1 | O=C(F)C=C(O)Cc1ccc(C(F)(F)F)cc1 | -37.2 | -37.9 |
| O=C(C=C(O)F)Cc1ccc(C(F)(F)F)cc1 | O=C(F)CC(O)=Cc1ccc(C(F)(F)F)cc1 | -0.1 | -3.4 |
| O=C(C=C(O)OC(F)(F)F)CF | O=C(CC(O)=CF)OC(F)(F)F | 15.1 | 11.8 |
| O=C(C=C(O)OC(F)(F)F)CF | O=C(C=C(O)CF)OC(F)(F)F | -33.2 | -33.7 |
| O=C(C=C(O)OC(F)(F)F)CF | O=C(CF)CC(=O)OC(F)(F)F | -21.8 | -25.5 |
| O=C(C=C(O)OC(F)(F)F)CF | OC(=CF)C=C(O)OC(F)(F)F | 83.5 | 81.9 |
| O=C(C=C(O)[N+](=O)[O-])CC1CC1 | O=C(C=C(O)CC1CC1)[N+](=O)[O-] | -22.2 | -22.7 |
| O=C(C=C(O)[N+](=O)[O-])CC1CC1 | O=C(CC(=O)[N+](=O)[O-])CC1CC1 | -6.5 | -9.7 |
| O=C(C=C(O)[N+](=O)[O-])CC1CC1 | O=[N+]([O-])C(O)=CC(O)=CC1CC1 | 34.8 | 34.0 |
| O=C(C=C(O)[N+](=O)[O-])CC1CC1 | O=C(CC(O)=CC1CC1)[N+](=O)[O-] | 28.3 | 25.2 |
| O=C(C=C(O)c1ccc(F)cc1)CC(F)(F)F | OC(=CC(F)(F)F)C=C(O)c1ccc(F)cc1 | 65.6 | 64.5 |
| O=C(C=C(O)c1ccc(F)cc1)CC(F)(F)F | O=C(CC(=O)c1ccc(F)cc1)CC(F)(F)F | 12.6 | 10.4 |
| O=C(C=C(O)c1ccc(F)cc1)CC(F)(F)F | O=C(CC(O)=CC(F)(F)F)c1ccc(F)cc1 | 47.4 | 47.6 |
| O=C(C=C(O)c1ccc(F)cc1)CC(F)(F)F | O=C(C=C(O)CC(F)(F)F)c1ccc(F)cc1 | 0.0 | -0.3 |